## Bonds broken and formed, computed (gas phase, 298.15 K, bond dissociation enthalpies in kJ/mol, from a machine-learned potential, ±2 kJ/mol)

NCCC(=O)CC(O)C1CCC1 + S -> NCS + CC(=O)CC(O)C1CCC1; broken C-C in NCCC(=O)CC(O)C1CCC1 326.8, S-H in S 380.5; formed C-S in NCS 288.9, C-H in CC(=O)CC(O)C1CCC1 403.2; ΔH 707.3 - 692.1 = 15.2 kJ/mol

CCCC(=O)C=CCCl + BrBr -> CCCC(=O)Br + ClCC=CBr; broken C-C in CCCC(=O)C=CCCl 403.2, Br-Br in BrBr 192.5; formed C-Br in CCCC(=O)Br 292.5, C-Br in ClCC=CBr 336.4; ΔH 595.7 - 628.9 = -33.2 kJ/mol

COCC#CCO + [H][H] -> CO + CC#CCO; broken O-C in COCC#CCO 302.2, H-H in [H][H] 435.4; formed O-H in CO 438.1, C-H in CC#CCO 381.4; ΔH 737.6 - 819.5 = -81.9 kJ/mol